## Reaction thermochemistry, calculated (gas phase, 298.15 K, ±1.8 to 6 kJ/mol)

reaction	type	heat of reaction (kJ/mol)
O=C(O)CCC(=O)c1ccc(Cl)cc1 + methane (C) -> CC(=O)c1ccc(Cl)cc1 + propionic acid (CCC(=O)O)	exchange of groups with methane	13.6
O=C(O)CCC(=O)c1ccc(Cl)cc1 -> CCC(=O)c1ccc(Cl)cc1 + carbon dioxide (O=C=O)	loss of carbon dioxide	-24.5
O=C(O)CCC(=O)c1ccc(Cl)cc1 + hydrogen cyanide (C#N) -> N#CC(O)(CCC(=O)O)c1ccc(Cl)cc1	addition of hydrogen cyanide to the carbonyl group	-35.7
O=C(O)CCC(=O)c1ccc(Cl)cc1 + hydrogen ([H][H]) -> O=C(O)CCC(O)c1ccc(Cl)cc1	hydrogenation of the C=O bond	-53.4
O=C(O)CCC(=O)c1ccc(Cl)cc1 + chlorine (ClCl) -> O=C(O)CCC(=O)c1ccc(Cl)cc1Cl + hydrogen chloride (Cl)	chlorination of the aromatic ring	-105.0
O=C(O)CCC(=O)c1ccc(Cl)cc1 + chlorine (ClCl) -> O=C(CC(Cl)C(=O)O)c1ccc(Cl)cc1 + hydrogen chloride (Cl)	chlorination of a saturated carbon	-106.1
O=C(O)CCC(=O)c1ccc(Cl)cc1 + chlorine (ClCl) -> O=C(O)CC(Cl)C(=O)c1ccc(Cl)cc1 + hydrogen chloride (Cl)	chlorination of a saturated carbon	-111.0
O=C(O)CCC(=O)c1ccc(Cl)cc1 + methylamine (CN) -> CNC(=O)CCC(=O)c1ccc(Cl)cc1 + water (O)	condensation of the acid with methylamine	-29.2
CC(O)=CC(F)(F)F + water (O) -> CC(O)C(O)C(F)(F)F	addition of water to the C=C bond	-20.0
CC(O)=CC(F)(F)F + methane (C) -> C=C(C)O + CC(F)(F)F	exchange of groups with methane	4.4
CC(O)=CC(F)(F)F + hydrogen bromide (Br) -> CC(O)C(Br)C(F)(F)F	addition of hydrogen bromide to the C=C bond	-29.5
CC(O)=CC(F)(F)F + hydrogen ([H][H]) -> CC(O)CC(F)(F)F	hydrogenation of the C=C bond	-104.5
CC(O)=CC(F)(F)F + bromine (BrBr) -> CC(O)(Br)C(Br)C(F)(F)F	addition of bromine to the C=C bond	-77.0
CC(O)=CC(F)(F)F + chlorine (ClCl) -> OC(=CC(F)(F)F)CCl + hydrogen chloride (Cl)	chlorination of a saturated carbon	-102.1
CC(O)=CC(F)(F)F + hydrogen chloride (Cl) -> CC(O)C(Cl)C(F)(F)F	addition of hydrogen chloride to the C=C bond	-20.1
CC(O)=CC(F)(F)F + hydrogen chloride (Cl) -> CC(O)(Cl)CC(F)(F)F	addition of hydrogen chloride to the C=C bond	-50.2
CS(=O)(=O)c1ccc2c(CN)c[nH]c2c1 + chlorine (ClCl) -> CS(=O)(=O)c1cc2[nH]cc(CN)c2cc1Cl + hydrogen chloride (Cl)	chlorination of the aromatic ring	-107.0
CS(=O)(=O)c1ccc2c(CN)c[nH]c2c1 + nitric acid (O[N+](=O)[O-]) -> CS(=O)(=O)c1cc([N+](=O)[O-])c2c(CN)c[nH]c2c1 + water (O)	nitration of the aromatic ring with nitric acid	-113.6
CS(=O)(=O)c1ccc2c(CN)c[nH]c2c1 + methane (C) -> methylamine (CN) + Cc1c[nH]c2cc(S(C)(=O)=O)ccc12	exchange of groups with methane	17.1
CS(=O)(=O)c1ccc2c(CN)c[nH]c2c1 + chlorine (ClCl) -> CS(=O)(=O)c1ccc2c(C(N)Cl)c[nH]c2c1 + hydrogen chloride (Cl)	chlorination of a saturated carbon	-141.3
CS(=O)(=O)c1ccc2c(CN)c[nH]c2c1 + chlorine (ClCl) -> NCc1c[nH]c2cc(S(=O)(=O)CCl)ccc12 + hydrogen chloride (Cl)	chlorination of a saturated carbon	-99.1
CS(=O)(=O)c1ccc2c(CN)c[nH]c2c1 + nitric acid (O[N+](=O)[O-]) -> CS(=O)(=O)c1cc2[nH]cc(CN)c2cc1[N+](=O)[O-] + water (O)	nitration of the aromatic ring with nitric acid	-102.5
CS(=O)(=O)c1ccc2c(CN)c[nH]c2c1 + chlorine (ClCl) -> CS(=O)(=O)c1cc(Cl)c2c(CN)c[nH]c2c1 + hydrogen chloride (Cl)	chlorination of the aromatic ring	-120.5
C#CCCC(=O)SCc1ccc(C)cc1 + hydrogen peroxide (OO) -> C#CCCC(=O)S(=O)Cc1ccc(C)cc1 + water (O)	oxidation of the sulfur atom with hydrogen peroxide	-183.4
C#CCCC(=O)SCc1ccc(C)cc1 + methane (C) -> C#CCCC + Cc1ccc(CSC=O)cc1	exchange of groups with methane	39.2
C#CCCC(=O)SCc1ccc(C)cc1 + nitric acid (O[N+](=O)[O-]) -> C#CCCC(=O)SCc1ccc(C)cc1[N+](=O)[O-] + water (O)	nitration of the aromatic ring with nitric acid	-125.5
C#CCCC(=O)SCc1ccc(C)cc1 + chlorine (ClCl) -> C#CCCC(=O)SCc1ccc(C)cc1Cl + hydrogen chloride (Cl)	chlorination of the aromatic ring	-127.0
C#CCCC(=O)SCc1ccc(C)cc1 + nitric acid (O[N+](=O)[O-]) -> C#CCCC(=O)SCc1ccc(C)c([N+](=O)[O-])c1 + water (O)	nitration of the aromatic ring with nitric acid	-125.5
C#CCCC(=O)SCc1ccc(C)cc1 + chlorine (ClCl) -> C#CCCC(=O)SCc1ccc(CCl)cc1 + hydrogen chloride (Cl)	chlorination of a saturated carbon	-110.2
C#CCCC(=O)SCc1ccc(C)cc1 + hydrogen ([H][H]) -> C=CCCC(=O)SCc1ccc(C)cc1	hydrogenation of the C#C bond to C=C	-172.4
C#CCCC(=O)SCc1ccc(C)cc1 + chlorine (ClCl) -> C#CCC(Cl)C(=O)SCc1ccc(C)cc1 + hydrogen chloride (Cl)	chlorination of a saturated carbon	-110.5
O=C(Oc1nnn[nH]1)n1nc2cccc(C(O)c3ncn[nH]3)c2n1 -> O=C(c1ncn[nH]1)c1cccc2nn(C(=O)Oc3nnn[nH]3)nc12 + hydrogen ([H][H])	loss of hydrogen from the alcohol	81.2
O=C(Oc1nnn[nH]1)n1nc2cccc(C(O)c3ncn[nH]3)c2n1 + water (O) -> O=C(O)n1nc2cccc(C(O)c3ncn[nH]3)c2n1 + Oc1nnn[nH]1	hydrolysis of the C(=O)-O bond	-35.5
O=C(Oc1nnn[nH]1)n1nc2cccc(C(O)c3ncn[nH]3)c2n1 + chlorine (ClCl) -> O=C(Oc1nnn[nH]1)n1nc2cccc(C(O)(Cl)c3ncn[nH]3)c2n1 + hydrogen chloride (Cl)	chlorination of a saturated carbon	-125.3
O=C(Oc1nnn[nH]1)n1nc2cccc(C(O)c3ncn[nH]3)c2n1 + chlorine (ClCl) -> O=C(Oc1nnn[nH]1)n1nc2ccc(Cl)c(C(O)c3ncn[nH]3)c2n1 + hydrogen chloride (Cl)	chlorination of the aromatic ring	-105.3
O=C(Oc1nnn[nH]1)n1nc2cccc(C(O)c3ncn[nH]3)c2n1 + nitric acid (O[N+](=O)[O-]) -> O=C(Oc1nnn[nH]1)n1nc2cc([N+](=O)[O-])cc(C(O)c3ncn[nH]3)c2n1 + water (O)	nitration of the aromatic ring with nitric acid	-109.7
O=C(Oc1nnn[nH]1)n1nc2cccc(C(O)c3ncn[nH]3)c2n1 + methane (C) -> Cc1ncn[nH]1 + O=C(Oc1nnn[nH]1)n1nc2cccc(CO)c2n1	exchange of groups with methane	31.9
O=C(Oc1nnn[nH]1)n1nc2cccc(C(O)c3ncn[nH]3)c2n1 + chlorine (ClCl) -> O=C(Oc1nnn[nH]1)n1nc2cc(Cl)cc(C(O)c3ncn[nH]3)c2n1 + hydrogen chloride (Cl)	chlorination of the aromatic ring	-116.3
COC=CC=CSC + 1,3-butadiene (C=CC=C) -> COC=CC1CC=CCC1SC	Diels-Alder reaction with 1,3-butadiene	-141.6
COC=CC=CSC + bromine (BrBr) -> COC=CC(Br)C(Br)SC	addition of bromine to the C=C bond	-94.1
COC=CC=CSC + hydrogen bromide (Br) -> COC=CC(Br)CSC	addition of hydrogen bromide to the C=C bond	-51.5
COC=CC=CSC + hydrogen bromide (Br) -> COCC(Br)C=CSC	addition of hydrogen bromide to the C=C bond	-34.6
COC=CC=CSC + hydrogen chloride (Cl) -> COC(Cl)CC=CSC	addition of hydrogen chloride to the C=C bond	-49.0
COC=CC=CSC + hydrogen ([H][H]) -> COCCC=CSC	hydrogenation of the C=C bond	-84.2
COC=CC=CSC + hydrogen peroxide (OO) -> COC=CC=CS(C)=O + water (O)	oxidation of the sulfur atom with hydrogen peroxide	-214.2
OOCCc1ccc(Cl)cc1 + nitric acid (O[N+](=O)[O-]) -> O=[N+]([O-])c1cc(CCOO)ccc1Cl + water (O)	nitration of the aromatic ring with nitric acid	-95.8
OOCCc1ccc(Cl)cc1 + chlorine (ClCl) -> OOCCc1ccc(Cl)cc1Cl + hydrogen chloride (Cl)	chlorination of the aromatic ring	-123.9
OOCCc1ccc(Cl)cc1 + dimethyl sulfide (CSC) -> OCCc1ccc(Cl)cc1 + dimethyl sulfoxide (CS(C)=O)	oxidation of dimethyl sulfide by the hydroperoxide	-190.4
OOCCc1ccc(Cl)cc1 + methane (C) -> CCOO + Cc1ccc(Cl)cc1	exchange of groups with methane	11.7
OOCCc1ccc(Cl)cc1 -> O=CCc1ccc(Cl)cc1 + water (O)	loss of water from the hydroperoxide	-240.3
OOCCc1ccc(Cl)cc1 + methane (C) -> CCc1ccc(Cl)cc1 + methyl hydroperoxide (COO)	exchange of groups with methane	24.2
OOCCc1ccc(Cl)cc1 + nitric acid (O[N+](=O)[O-]) -> O=[N+]([O-])c1cc(Cl)ccc1CCOO + water (O)	nitration of the aromatic ring with nitric acid	-119.4
OOCCc1ccc(Cl)cc1 + chlorine (ClCl) -> OOCC(Cl)c1ccc(Cl)cc1 + hydrogen chloride (Cl)	chlorination of a saturated carbon	-119.5
CN(C)C(O)C(=O)OCCN + chlorine (ClCl) -> CN(C)C(O)C(=O)OC(Cl)CN + hydrogen chloride (Cl)	chlorination of a saturated carbon	-127.8
CN(C)C(O)C(=O)OCCN -> CN(C)C(=O)C(=O)OCCN + hydrogen ([H][H])	loss of hydrogen from the alcohol	29.6
CN(C)C(O)C(=O)OCCN + methane (C) -> ethylamine (CCN) + COC(=O)C(O)N(C)C	exchange of groups with methane	27.2
CN(C)C(O)C(=O)OCCN + chlorine (ClCl) -> CN(CCl)C(O)C(=O)OCCN + hydrogen chloride (Cl)	chlorination of a saturated carbon	-128.0
CN(C)C(O)C(=O)OCCN + water (O) -> CN(C)C(O)C(=O)O + ethanolamine (NCCO)	hydrolysis of the C(=O)-O bond	9.3
CN(C)C(O)C(=O)OCCN + methane (C) -> CC(O)N(C)C + NCCOC=O	exchange of groups with methane	34.2
C=CCC(=S)OCCC#N + 1,3-butadiene (C=CC=C) -> N#CCCOC(=S)CC1CC=CCC1	Diels-Alder reaction with 1,3-butadiene	-171.5
C=CCC(=S)OCCC#N + bromine (BrBr) -> N#CCCOC(=S)CC(Br)CBr	addition of bromine to the C=C bond	-123.0
C=CCC(=S)OCCC#N + chlorine (ClCl) -> C=CCC(=S)OCC(Cl)C#N + hydrogen chloride (Cl)	chlorination of a saturated carbon	-91.8
C=CCC(=S)OCCC#N + hydrogen bromide (Br) -> CC(Br)CC(=S)OCCC#N	addition of hydrogen bromide to the C=C bond	-82.9
C=CCC(=S)OCCC#N + water (O) -> CC(O)CC(=S)OCCC#N	addition of water to the C=C bond	-58.8
C=CCC(=S)OCCC#N + hydrogen chloride (Cl) -> N#CCCOC(=S)CCCCl	addition of hydrogen chloride to the C=C bond	-66.4
C=CCC(=S)OCCC#N + water (O) -> C=CCC(=S)OCCC(N)=O	addition of water to the C≡N bond	-76.0
C=CCC(=S)OCCC#N + hydrogen bromide (Br) -> N#CCCOC(=S)CCCBr	addition of hydrogen bromide to the C=C bond	-74.4
CC(C)(C)CNC(=O)NCF + methane (C) -> isobutane (CC(C)C) + CCNC(=O)NCF	exchange of groups with methane	22.9
CC(C)(C)CNC(=O)NCF + methane (C) -> ethane (CC) + CC(C)CNC(=O)NCF	exchange of groups with methane	23.1
CC(C)(C)CNC(=O)NCF + chlorine (ClCl) -> CC(C)(C)CNC(=O)NC(F)Cl + hydrogen chloride (Cl)	chlorination of a saturated carbon	-123.0
CC(C)(C)CNC(=O)NCF + water (O) -> CC(C)(C)CN + O=C(O)NCF	hydrolysis of the C(=O)-N bond	21.2
CC(C)(C)CNC(=O)NCF + chlorine (ClCl) -> CC(C)(CCl)CNC(=O)NCF + hydrogen chloride (Cl)	chlorination of a saturated carbon	-125.7
CC(C)(C)CNC(=O)NCF + water (O) -> CC(C)(C)CNC(=O)O + NCF	hydrolysis of the C(=O)-N bond	-3.4
CC(=O)c1cocc1C#N + methane (C) -> acetaldehyde (CC=O) + Cc1cocc1C#N	exchange of groups with methane	32.6
CC(=O)c1cocc1C#N + methylamine (CN) -> CN=C(C)c1cocc1C#N + water (O)	imine formation with methylamine	-3.1
CC(=O)c1cocc1C#N + nitric acid (O[N+](=O)[O-]) -> CC(=O)c1coc([N+](=O)[O-])c1C#N + water (O)	nitration of the aromatic ring with nitric acid	-79.6
CC(=O)c1cocc1C#N + chlorine (ClCl) -> N#Cc1cocc1C(=O)CCl + hydrogen chloride (Cl)	chlorination of a saturated carbon	-98.1
CC(=O)c1cocc1C#N + water (O) -> CC(O)(O)c1cocc1C#N	hydration of the carbonyl group	-17.1
CC(=O)c1cocc1C#N + nitric acid (O[N+](=O)[O-]) -> CC(=O)c1c(C#N)coc1[N+](=O)[O-] + water (O)	nitration of the aromatic ring with nitric acid	-70.7
CC(=O)c1cocc1C#N + hydrogen cyanide (C#N) -> CC(O)(C#N)c1cocc1C#N	addition of hydrogen cyanide to the carbonyl group	-31.7
CC(=O)c1cocc1C#N + hydroxylamine (NO) -> CC(=NO)c1cocc1C#N + water (O)	oxime formation	-45.2
CC1CS1 + chlorine (ClCl) -> CC1(Cl)CS1 + hydrogen chloride (Cl)	chlorination of a saturated carbon	-118.5
CC1CS1 + chlorine (ClCl) -> ClCC1CS1 + hydrogen chloride (Cl)	chlorination of a saturated carbon	-118.2
CC1CS1 + hydrogen peroxide (OO) -> CC1CS1=O + water (O)	oxidation of the sulfur atom with hydrogen peroxide	-208.0